Calculated bonds broken and formed (isolated molecules, 298.15 K, bond dissociation enthalpies in kJ/mol, ±2 kJ/mol)

CC(CN)c1ccc(C#N)cc1 + bromine (BrBr) -> CC(Br)c1ccc(C#N)cc1 + NCBr; broken C-C in CC(CN)c1ccc(C#N)cc1 289.3, Br-Br in bromine (BrBr) 192.5; formed C-Br in CC(Br)c1ccc(C#N)cc1 238.6, C-Br in NCBr 285.1; ΔH 481.8 - 523.7 = -41.9 kJ/mol